**Conformers (computed, gas phase, atoms numbered as in the SMILES, hydrogens last, from a machine-learned potential, ±0.1 kcal/mol)**

CCCOc1cccc([N+](=O)[O-])c1Cl

conformer: shape, relative energy (kcal/mol)
1: C1-C2-C3-O4 -63°; C2-C3-O4-C5 -180°; C3-O4-C5-C6 0°; C8-C9-N10-O11 49°, 0.00
2: C1-C2-C3-O4 180°; C2-C3-O4-C5 179°; C3-O4-C5-C6 0°; C8-C9-N10-O11 129°, 0.31
3: C1-C2-C3-O4 -58°; C2-C3-O4-C5 -75°; C3-O4-C5-C6 -10°; C8-C9-N10-O11 50°, 1.19

CCCOc1cocc1C(=O)c1ccnc(CN)c1

1: C1-C2-C3-O4 60°; C2-C3-O4-C5 179°; C3-O4-C5-C6 -2°; C8-C9-C10-O11 -32°; C9-C10-C12-C13 155°, 0.00
2: C1-C2-C3-O4 -59°; C2-C3-O4-C5 -175°; C3-O4-C5-C6 0°; C8-C9-C10-O11 -21°; C9-C10-C12-C13 145°, 0.10
3: C1-C2-C3-O4 -179°; C2-C3-O4-C5 -171°; C3-O4-C5-C6 -8°; C8-C9-C10-O11 -27°; C9-C10-C12-C13 156°, 0.81
4: C1-C2-C3-O4 62°; C2-C3-O4-C5 178°; C3-O4-C5-C6 0°; C8-C9-C10-O11 25°; C9-C10-C12-C13 33°, 1.31
5: C1-C2-C3-O4 -62°; C2-C3-O4-C5 178°; C3-O4-C5-C6 1°; C8-C9-C10-O11 -155°; C9-C10-C12-C13 35°, 1.51

CCCOc1nc(C(C)=O)[nH]c1NNCCO

1: C1-C2-C3-O4 59°; C2-C3-O4-C5 70°; C3-O4-C5-N6 38°; N6-C7-C8-C9 -3°; N11-C12-N13-N14 81°; hydrogen bond N13-H···O17 2.09 Å, 0.00
2: C1-C2-C3-O4 -180°; C2-C3-O4-C5 -179°; C3-O4-C5-N6 2°; N6-C7-C8-C9 -1°; N11-C12-N13-N14 70°, 2.17
3: C1-C2-C3-O4 179°; C2-C3-O4-C5 179°; C3-O4-C5-N6 2°; N6-C7-C8-C9 3°; N11-C12-N13-N14 -44°, 2.38
4: C1-C2-C3-O4 180°; C2-C3-O4-C5 -180°; C3-O4-C5-N6 2°; N6-C7-C8-C9 3°; N11-C12-N13-N14 -34°, 2.79
5: C1-C2-C3-O4 58°; C2-C3-O4-C5 75°; C3-O4-C5-N6 11°; N6-C7-C8-C9 -2°; N11-C12-N13-N14 99°, 3.37

CCCOc1nc(N(C)CCN)nnc1NC

1: C1-C2-C3-O4 -64°; C2-C3-O4-C5 -180°; C3-O4-C5-N6 -1°; N6-C7-N8-C9 10°; C7-N8-C10-C11 89°, 0.00
2: C1-C2-C3-O4 180°; C2-C3-O4-C5 -180°; C3-O4-C5-N6 0°; N6-C7-N8-C9 175°; C7-N8-C10-C11 -94°, 0.14
3: C1-C2-C3-O4 64°; C2-C3-O4-C5 -179°; C3-O4-C5-N6 -1°; N6-C7-N8-C9 -12°; C7-N8-C10-C11 73°, 0.39
4: C1-C2-C3-O4 -64°; C2-C3-O4-C5 179°; C3-O4-C5-N6 0°; N6-C7-N8-C9 172°; C7-N8-C10-C11 75°, 0.43
5: C1-C2-C3-O4 -175°; C2-C3-O4-C5 81°; C3-O4-C5-N6 1°; N6-C7-N8-C9 177°; C7-N8-C10-C11 -92°, 0.68

CCCOc1ncc(C(=O)[C@@H]2S[C@@H](CC)CC[C@@H]2C)nn1

1: C1-C2-C3-O4 180°; C2-C3-O4-C5 -180°; C3-O4-C5-N6 -180°; C7-C8-C9-O10 -12°; C8-C9-C11-S12 -82°; C9 on C11 axial; C14 on C13 equatorial; C19 on C18 equatorial, 0.00
2: C1-C2-C3-O4 63°; C2-C3-O4-C5 -179°; C3-O4-C5-N6 180°; C7-C8-C9-O10 -11°; C8-C9-C11-S12 -83°; C9 on C11 axial; C14 on C13 equatorial; C19 on C18 equatorial, 0.18
3: C1-C2-C3-O4 -179°; C2-C3-O4-C5 -179°; C3-O4-C5-N6 -180°; C7-C8-C9-O10 -10°; C8-C9-C11-S12 -82°; C9 on C11 axial; C14 on C13 equatorial; C19 on C18 equatorial, 0.38
4: C1-C2-C3-O4 175°; C2-C3-O4-C5 81°; C3-O4-C5-N6 3°; C7-C8-C9-O10 -10°; C8-C9-C11-S12 -83°; C9 on C11 axial; C14 on C13 equatorial; C19 on C18 equatorial, 1.50

CCCOc1ncc(C(=O)[C@@H]2S[C@@H](CC)CC[C@H]2C)nn1

1: C1-C2-C3-O4 -63°; C2-C3-O4-C5 179°; C3-O4-C5-N6 -179°; C7-C8-C9-O10 -11°; C8-C9-C11-S12 -83°; C9 on C11 equatorial; C14 on C13 axial; C19 on C18 equatorial, 0.00
2: C1-C2-C3-O4 -63°; C2-C3-O4-C5 180°; C3-O4-C5-N6 -179°; C7-C8-C9-O10 -8°; C8-C9-C11-S12 -78°, 0.74
3: C1-C2-C3-O4 64°; C2-C3-O4-C5 180°; C3-O4-C5-N6 -180°; C7-C8-C9-O10 -2°; C8-C9-C11-S12 -150°; C9 on C11 axial; C14 on C13 equatorial; C19 on C18 axial, 0.87
4: C1-C2-C3-O4 -63°; C2-C3-O4-C5 179°; C3-O4-C5-N6 -179°; C7-C8-C9-O10 -6°; C8-C9-C11-S12 -78°, 1.05
5: C1-C2-C3-O4 63°; C2-C3-O4-C5 -180°; C3-O4-C5-N6 0°; C7-C8-C9-O10 2°; C8-C9-C11-S12 -151°; C9 on C11 axial; C14 on C13 equatorial; C19 on C18 axial, 1.63